Computed conformers (isolated molecules, atoms numbered as in the SMILES, hydrogens last, machine-learned potential, ±0.4 kJ/mol)

**N#Cc1ccc(/N=C\C=C/B(O)O)cc1**

conformer: shape, relative energy (kJ/mol)
1: C5-C6-N7-C8 -113°; N7-C8-C9-C10 -175°; C9-C10-B11-O12 -4°; C10-B11-O12-H21 -180°; C10-B11-O13-H22 0°, 0.00
2: C5-C6-N7-C8 -93°; N7-C8-C9-C10 180°; C9-C10-B11-O12 1°; C10-B11-O12-H21 -180°; C10-B11-O13-H22 0°, 0.08
3: C5-C6-N7-C8 114°; N7-C8-C9-C10 175°; C9-C10-B11-O12 180°; C10-B11-O12-H21 -180°; C10-B11-O13-H22 -180°, 9.18

**N#Cc1ccc(/N=C/C=C/C(F)(F)F)cc1**

1: C5-C6-N7-C8 -138°; N7-C8-C9-C10 -180°; C9-C10-C11-F12 -121°, 0.00
2: C5-C6-N7-C8 46°; N7-C8-C9-C10 6°; C9-C10-C11-F12 -122°, 8.26

**N#Cc1ccc(/N=C/C=C\C(F)(F)F)cc1**

1: C5-C6-N7-C8 91°; N7-C8-C9-C10 180°; C9-C10-C11-F12 179°, 0.00
2: C5-C6-N7-C8 -91°; N7-C8-C9-C10 -44°; C9-C10-C11-F12 -154°, 18.45

**N#Cc1ccc(/N=C/C=C/C2CC2)cc1**

1: C5-C6-N7-C8 -137°; N7-C8-C9-C10 -179°; C9-C10-C11-C12 77°, 0.00
2: C5-C6-N7-C8 138°; N7-C8-C9-C10 -180°; C9-C10-C11-C12 74°, 0.01
3: C5-C6-N7-C8 137°; N7-C8-C9-C10 -3°; C9-C10-C11-C12 -147°, 3.59
4: C5-C6-N7-C8 -138°; N7-C8-C9-C10 8°; C9-C10-C11-C12 12°, 11.21

**N#Cc1ccc(/N=C/C=C\C2CC2)cc1**

1: C5-C6-N7-C8 -137°; N7-C8-C9-C10 180°; C9-C10-C11-C12 148°, 0.00
2: C5-C6-N7-C8 -47°; N7-C8-C9-C10 -9°; C9-C10-C11-C12 146°, 7.64
3: C5-C6-N7-C8 91°; N7-C8-C9-C10 -180°; C9-C10-C11-C12 -36°, 19.42

**N#Cc1ccc(/N=C\C=C\C2CC2)cc1**

1: C5-C6-N7-C8 -70°; N7-C8-C9-C10 179°; C9-C10-C11-C12 -146°, 0.00
2: C5-C6-N7-C8 -85°; N7-C8-C9-C10 180°; C9-C10-C11-C12 -145°, 0.02
3: C5-C6-N7-C8 90°; N7-C8-C9-C10 180°; C9-C10-C11-C12 32°, 5.72
4: C5-C6-N7-C8 -105°; N7-C8-C9-C10 179°; C9-C10-C11-C12 74°, 6.33
5: C5-C6-N7-C8 -98°; N7-C8-C9-C10 179°; C9-C10-C11-C12 -79°, 6.40